**Conformers, calculated (gas phase, atoms numbered as in the SMILES, hydrogens last, ±0.1 kcal/mol)**

**CP(C)CC(C)(C)C(F)(F)C[C@@H](O[C@H]1C[C@@H]2CCN[C@@H]21)SCF**

conformer	shape	energy above the lowest (kcal/mol)
1	C1-P2-C4-C5 164°; P2-C4-C5-C6 -176°; C4-C5-C8-F9 -67°; C5-C8-C11-C12 -179°; C8-C11-C12-O13 74°	0.00
2	C1-P2-C4-C5 165°; P2-C4-C5-C6 -62°; C4-C5-C8-F9 178°; C5-C8-C11-C12 -169°; C8-C11-C12-O13 86°	0.18
3	C1-P2-C4-C5 97°; P2-C4-C5-C6 69°; C4-C5-C8-F9 62°; C5-C8-C11-C12 167°; C8-C11-C12-O13 54°	0.86
4	C1-P2-C4-C5 91°; P2-C4-C5-C6 -43°; C4-C5-C8-F9 59°; C5-C8-C11-C12 -172°; C8-C11-C12-O13 -51°	3.57

**CP(C)CC(C)(C)[C@H]1C[C@@H](CCO)C1**

conformer	shape	energy above the lowest (kcal/mol)
1	C1-P2-C4-C5 166°; P2-C4-C5-C6 55°; C4-C5-C8-C9 65°; C9-C10-C11-C12 172°; C10-C11-C12-O13 64°	0.00
2	C1-P2-C4-C5 95°; P2-C4-C5-C6 -56°; C4-C5-C8-C9 -174°; C9-C10-C11-C12 171°; C10-C11-C12-O13 63°	0.00
3	C1-P2-C4-C5 95°; P2-C4-C5-C6 -59°; C4-C5-C8-C9 60°; C9-C10-C11-C12 -68°; C10-C11-C12-O13 177°	0.22
4	C1-P2-C4-C5 -164°; P2-C4-C5-C6 60°; C4-C5-C8-C9 -176°; C9-C10-C11-C12 172°; C10-C11-C12-O13 -178°	0.30
5	C1-P2-C4-C5 165°; P2-C4-C5-C6 -66°; C4-C5-C8-C9 -177°; C9-C10-C11-C12 -68°; C10-C11-C12-O13 180°	0.31

**CP(C)CC(C)(C)[C@H]1C[C@H](CCO)C1**

conformer	shape	energy above the lowest (kcal/mol)
1	C1-P2-C4-C5 -166°; P2-C4-C5-C6 59°; C4-C5-C8-C9 -175°; C9-C10-C11-C12 76°; C10-C11-C12-O13 -176°	0.00
2	C1-P2-C4-C5 -95°; P2-C4-C5-C6 56°; C4-C5-C8-C9 68°; C9-C10-C11-C12 -173°; C10-C11-C12-O13 -61°	0.03
3	C1-P2-C4-C5 166°; P2-C4-C5-C6 -64°; C4-C5-C8-C9 65°; C9-C10-C11-C12 77°; C10-C11-C12-O13 -177°	0.09
4	C1-P2-C4-C5 94°; P2-C4-C5-C6 -56°; C4-C5-C8-C9 -174°; C9-C10-C11-C12 76°; C10-C11-C12-O13 -177°	0.10
5	C1-P2-C4-C5 -165°; P2-C4-C5-C6 64°; C4-C5-C8-C9 -172°; C9-C10-C11-C12 68°; C10-C11-C12-O13 -176°	0.20